# Tautomeric equilibria, calculated (isolated molecules, 298.15 K, from a machine-learned potential, ±0.5 kcal/mol)

tautomer A	tautomer B	ΔH (A to B) (kcal/mol)	ΔG (A to B) (kcal/mol)
COC1C(=O)NC(O)=C1CC#N	COC1C(=O)NC(=O)C1CC#N	-21.1	-20.9
COC1=C(O)N=C(O)C1CC#N	COC1C(=O)NC(=O)C1CC#N	-33.8	-33.2
COC1C(=O)N=C(O)C1CC#N	COC1C(=O)NC(=O)C1CC#N	-17.0	-17.1
COC1C(O)=NC(O)=C1CC#N	COC1C(=O)NC(=O)C1CC#N	-33.1	-32.7
CP(C)C=C(O)OC(=O)CC#N	CP(C)CC(=O)OC(=O)CC#N	-16.6	-16.3
CP(C)CC(=O)OC(O)=CC#N	CP(C)CC(=O)OC(=O)CC#N	-9.3	-10.2
CP(C)C=C(O)OC(O)=CC#N	CP(C)CC(=O)OC(=O)CC#N	-30.6	-31.5
O=C(O)C1C=C(F)C=N1	O=C(O)c1cc(F)c[nH]1	-20.0	-19.9
OC(O)=C1C=C(F)C=N1	O=C(O)c1cc(F)c[nH]1	-23.9	-24.2
C=C(O)OC1CCCC(O)N1	CC(=O)OC1CCCC(O)N1	-27.9	-28.8
CCC(C(=O)O)C(O)=NCC(N)=O	CCC(C(=O)O)C(=O)NCC(N)=O	-14.2	-14.2
CCC(C(=O)O)C(=O)NC=C(N)O	CCC(C(=O)O)C(=O)NCC(N)=O	-20.1	-20.4
CCC(C(=O)O)C(O)=NC=C(N)O	CCC(C(=O)O)C(=O)NCC(N)=O	-33.1	-32.7
CCC(C(=O)O)C(=O)NCC(=N)O	CCC(C(=O)O)C(=O)NCC(N)=O	-12.1	-12.3
CC(C)(C)C=C(O)CC=CCN	CC(C)(C)CC(=O)C=CCCN	-12.3	-13.4
CC(C)(C)C=C(O)C=CCCN	CC(C)(C)CC(=O)C=CCCN	-11.4	-10.9
CC(C)(C)CC(=O)CC=CCN	CC(C)(C)CC(=O)C=CCCN	-2.4	-2.4
CC(C)(C)CC(O)=CC=CCN	CC(C)(C)CC(=O)C=CCCN	-8.0	-8.0
OC#CC=CCF	O=C=CC=CCF	-31.6	-30.7
O=NC(CF)c1ccc(Cl)cc1	ON=C(CF)c1ccc(Cl)cc1	-16.2	-15.9